Conformers (computed, isolated molecules, atoms numbered as in the SMILES, hydrogens last, machine-learned potential, ±0.004 eV)

C#Cc1cccc(S(C)(=O)=O)n1:

conformer	shape	relative energy (eV)
1	C6-C7-S8-C9 -135°	0.000
2	C6-C7-S8-C9 -180°	0.026

FC(F)(F)c1cc(-c2cccs2)no1:

conformer	shape	relative energy (eV)
1	F1-C2-C5-C6 0°; C6-C7-C8-C9 0°	0.000
2	F1-C2-C5-C6 0°; C6-C7-C8-C9 180°	0.019